Tautomers (calculated, isolated molecules, 298.15 K, machine-learned potential, ±0.6 kcal/mol):

tautomer A: tautomer B, ΔH (A to B) (kcal/mol), ΔG (A to B) (kcal/mol), B at equilibrium (%)
- CN(C)CCC(=CO)CC(C)(C)C: CN(C)CCC(C=O)CC(C)(C)C, -8.0, -7.8, >99